Bonds broken and formed, calculated (isolated molecules, 298.15 K, bond dissociation enthalpies in kcal/mol, ±0.5 kcal/mol):

C=CCC(O)Br + chlorine (ClCl) -> C=CCC(O)(Cl)Br + hydrogen chloride (Cl)
Broken: C-H in C=CCC(O)Br 96.9, Cl-Cl in chlorine (ClCl) 57.8
Formed: C-Cl in C=CCC(O)(Cl)Br 79.5, H-Cl in hydrogen chloride (Cl) 103.0
ΔH = 154.7 - 182.5 = -27.8 kcal/mol

C=CCC(O)CB(O)O + chlorine (ClCl) -> vinyl chloride (C=CCl) + OB(O)CC(O)CCl
Broken: C-C in C=CCC(O)CB(O)O 100.8, Cl-Cl in chlorine (ClCl) 57.8
Formed: C-Cl in vinyl chloride (C=CCl) 94.6, C-Cl in OB(O)CC(O)CCl 87.0
ΔH = 158.6 - 181.6 = -23.0 kcal/mol

C=CCC(O)CC=O + hydrogen chloride (Cl) -> O=CCC(O)CCl + ethylene (C=C)
Broken: C-C in C=CCC(O)CC=O 101.8, Cl-H in hydrogen chloride (Cl) 103.0
Formed: C-Cl in O=CCC(O)CCl 85.6, C-H in ethylene (C=C) 110.5
ΔH = 204.8 - 196.1 = 8.7 kcal/mol

C=CCCC(N)O + water (O) -> NC(O)CCO + ethylene (C=C)
Broken: C-C in C=CCCC(N)O 100.7, O-H in water (O) 118.6
Formed: C-O in NC(O)CCO 96.7, C-H in ethylene (C=C) 110.5
ΔH = 219.3 - 207.2 = 12.1 kcal/mol

C=CCCC(O)OC + hydrogen peroxide (OO) -> COC(O)CCO + vinyl alcohol (C=CO)
Broken: C-C in C=CCCC(O)OC 100.4, O-O in hydrogen peroxide (OO) 50.1
Formed: C-O in COC(O)CCO 95.9, C-O in vinyl alcohol (C=CO) 109.7
ΔH = 150.5 - 205.6 = -55.1 kcal/mol